A distorted molecule, calculated positions (Å) and forces (eV/Å, ±0.009). Atoms in the order of the SMILES, hydrogens last

**CN(C)[C@@H]1NC(=O)NC1=O**

Energy above the relaxed shape: 2.872 eV

{"atoms": ["C", "N", "C", "C", "N", "C", "O", "N", "C", "O", "H", "H", "H", "H", "H", "H", "H", "H", "H"],
 "positions": [[1.133, 1.887, 0.701], [-0.017, 1.181, 0.044], [-1.048, 0.854, 0.865], [0.486, -0.012, -0.72], [-0.537, -0.429, -1.652], [-0.991, -1.841, -1.397], [-1.764, -2.281, -1.976], [-0.096, -2.178, -0.36], [0.782, -1.279, 0.125], [1.626, -1.362, 1.064], [0.671, 2.765, 1.164], [1.945, 2.151, -0.054], [1.583, 1.282, 1.526], [-1.824, 0.268, 0.466], [-1.494, 1.729, 1.401], [-0.712, 0.212, 1.855], [1.362, 0.255, -1.177], [-1.047, 0.103, -2.155], [-0.213, -3.116, 0.064]],
 "forces": [[-0.362, -0.418, -0.107], [3.928, -0.197, -2.434], [-0.846, -0.526, 6.262], [-2.884, 0.723, 1.058], [4.604, -7.215, 5.179], [13.683, 12.825, 7.477], [-12.446, -9.018, -8.178], [-0.994, -4.377, 1.316], [1.692, 1.618, 1.769], [-2.792, -0.22, -3.011], [0.483, 0.12, -0.229], [-1.31, -0.263, 0.951], [-0.255, 0.23, -0.612], [-0.851, -0.456, -1.062], [0.256, -0.37, -0.896], [-0.388, 0.971, -1.906], [2.179, 0.885, -1.206], [-4.093, 4.723, -4.066], [0.397, 0.966, -0.303]]}